# Effects of one substituent, computed (gas phase, 298.15 K, ±2 kJ/mol)

## Bond dissociation enthalpy

substituent: molecule; product; bond dissociation enthalpy (kJ/mol)
fluoro: O=C(CF)c1cccc(Cl)c1; O=[C]CF + Clc1c[c]ccc1; 406.1
amino: NCC(=O)c1cccc(Cl)c1; NC[C]=O + Clc1c[c]ccc1; 406.2
mercapto: O=C(CS)c1cccc(Cl)c1; O=[C]CS + Clc1c[c]ccc1; 407.6
trifluoromethyl: O=C(CC(F)(F)F)c1cccc(Cl)c1; O=[C]CC(F)(F)F + Clc1c[c]ccc1; 408.1
phenyl: O=C(Cc1ccccc1)c1cccc(Cl)c1; O=[C]Cc1ccccc1 + Clc1c[c]ccc1; 410.7
nitro: O=C(C[N+](=O)[O-])c1cccc(Cl)c1; O=[C]C[N+](=O)[O-] + Clc1c[c]ccc1; 411.9
methoxycarbonyl: COC(=O)CC(=O)c1cccc(Cl)c1; COC(=O)C[C]=O + Clc1c[c]ccc1; 412.2
hydroxy: O=C(CO)c1cccc(Cl)c1; O=[C]CO + Clc1c[c]ccc1; 419.2

## Hydrolysis of the C(=O)-O bond with O

substituent: molecule; product; reaction enthalpy (kJ/mol)
2-oxopropyl: C=C(C)CC(=O)OC(C)CCC(C)=O; C=C(C)CC(=O)O + CC(=O)CCC(C)O; 13.4
allyl: C=CCCC(C)OC(=O)CC(=C)C; C=C(C)CC(=O)O + C=CCCC(C)O; 17.6
H: C=C(C)CC(=O)OC(C)C; C=C(C)CC(=O)O + CC(C)O; 18.5
4-chlorophenyl: C=C(C)CC(=O)OC(C)Cc1ccc(Cl)cc1; C=C(C)CC(=O)O + CC(O)Cc1ccc(Cl)cc1; 18.7
phenyl: C=C(C)CC(=O)OC(C)Cc1ccccc1; C=C(C)CC(=O)O + CC(O)Cc1ccccc1; 20.2
cyclobutyl: C=C(C)CC(=O)OC(C)CC1CCC1; C=C(C)CC(=O)O + CC(O)CC1CCC1; 22.6

## Proton affinity

substituent: molecule; product; proton affinity (kJ/mol)
cyano: CC(=O)OCNC(=O)CC#N; CC(=O)OCNC(=[OH+])CC#N; 868.6
azido: CC(=O)OCNC(=O)CN=[N+]=[N-]; CC(=O)OCNC(=[OH+])CN=[N+]=[N-]; 871.7
4-nitrophenyl: CC(=O)OCNC(=O)Cc1ccc([N+](=O)[O-])cc1; CC(=O)OCNC(=[OH+])Cc1ccc([N+](=O)[O-])cc1; 884.2
methylsulfonyloxy: CC(=O)OCNC(=O)COS(C)(=O)=O; CC(=O)OCNC(=[OH+])COS(C)(=O)=O; 884.6
chloro: CC(=O)OCNC(=O)CCl; CC(=O)OCNC(=[OH+])CCl; 886.7
4-fluorophenyl: CC(=O)OCNC(=O)Cc1ccc(F)cc1; CC(=O)OCNC(=[OH+])Cc1ccc(F)cc1; 902.5
benzyl: CC(=O)OCNC(=O)CCc1ccccc1; CC(=O)OCNC(=[OH+])CCc1ccccc1; 902.8
methoxy: COCC(=O)NCOC(C)=O; COCC(=[OH+])NCOC(C)=O; 916.0